## Tautomeric equilibria (computed, gas phase, 298.15 K, machine-learned potential, ±0.5 kcal/mol)

tautomer A,tautomer B,ΔH (A to B) (kcal/mol),ΔG (A to B) (kcal/mol)
C[Si](C)(C)c1ccc2[nH]nnc2c1Cl,C[Si](C)(C)c1ccc2n[nH]nc2c1Cl,0.1,0.3
C[Si](C)(C)c1ccc2[nH]nnc2c1Cl,C[Si](C)(C)c1ccc2nn[nH]c2c1Cl,-1.4,-1.5
O=C(O)C(=O)CCC(=O)C(=O)O,O=C(O)C(=O)CC=C(O)C(=O)O,2.7,2.4
O=C(O)C(=O)CCC(=O)C(=O)O,O=C(O)C(O)=CC=C(O)C(=O)O,-0.5,0.0
O=C(O)C(=O)CCC(=O)C(=O)O,O=C(O)C(=O)C=CC(O)=C(O)O,26.3,25.5
O=C(O)C(=O)CCC(=O)C(=O)O,O=C(O)C(=O)C=CC(O)C(=O)O,9.0,8.8
Oc1cc(C2CC2)n[nH]1,O=C1CC(C2CC2)=NN1,-3.7,-3.9
Oc1cc(C2CC2)n[nH]1,O=c1cc(C2CC2)[nH][nH]1,2.1,2.4
Oc1cc(C2CC2)n[nH]1,Oc1cc(C2CC2)[nH]n1,-3.0,-2.9
Oc1cc(C2CC2)n[nH]1,OC1=NN=C(C2CC2)C1,9.9,10.2